Proton affinities, computed (isolated molecules, 298.15 K, ±0.6 kcal/mol)

NC(=O)CCc1cccc(-c2ccccc2)c1

| ion formed | atom | proton affinity (kcal/mol) |
| --- | --- | --- |
| NC(=[OH+])CCc1cccc(-c2ccccc2)c1 | O | 217.3 |

NC(=O)CCc1cccc(C(N)=O)c1

| ion formed | atom | proton affinity (kcal/mol) |
| --- | --- | --- |
| NC(=O)CCc1cccc(C(N)=[OH+])c1 | O | 224.3 |
| NC(=O)c1cccc(CCC(N)=[OH+])c1 | O | 220.1 |

NC(=O)CCc1cccc(C2CC2)c1

| ion formed | atom | proton affinity (kcal/mol) |
| --- | --- | --- |
| NC(=[OH+])CCc1cccc(C2CC2)c1 | O | 217.1 |

NC(=O)CCc1cccc(Cc2ccccc2)c1

| ion formed | atom | proton affinity (kcal/mol) |
| --- | --- | --- |
| NC(=[OH+])CCc1cccc(Cc2ccccc2)c1 | O | 218.8 |